Bonds broken and formed, calculated (isolated molecules, 298.15 K, bond dissociation enthalpies in kcal/mol, from a machine-learned potential, ±0.5 kcal/mol)

CC(CCC=O)N(C)C + C (methane) → CC=O (acetaldehyde) + CCC(C)N(C)C: ΔH 3.9 kcal/mol
  broken: C-C in CC(CCC=O)N(C)C 84.7, C-H in C (methane) 104.7
  formed: C-C in CC=O (acetaldehyde) 84.4, C-H in CCC(C)N(C)C 101.1